Conformers, computed (gas phase, atoms numbered as in the SMILES, hydrogens last, machine-learned potential, ±0.1 kcal/mol)

N#CC/C=C\C1CC1

| conformer | shape | ΔE (kcal/mol) |
| --- | --- | --- |
| 1 | C2-C3-C4-C5 112°; C4-C5-C6-C7 -123° | 0.00 |
| 2 | C2-C3-C4-C5 115°; C4-C5-C6-C7 136° | 0.46 |
| 3 | C2-C3-C4-C5 116°; C4-C5-C6-C7 -34° | 2.45 |

C=Cc1nc(NCc2ccccc2)c([P@@](C)CC(N)=O)o1

| conformer | shape | ΔE (kcal/mol) |
| --- | --- | --- |
| 1 | C1-C2-C3-N4 175°; N4-C5-N6-C7 -178°; C5-N6-C7-C8 72°; N6-C7-C8-C9 24°; C5-C14-P15-C16 148° | 0.00 |
| 2 | C1-C2-C3-N4 177°; N4-C5-N6-C7 39°; C5-N6-C7-C8 71°; N6-C7-C8-C9 93°; C5-C14-P15-C16 147° | 2.08 |
| 3 | C1-C2-C3-N4 -180°; N4-C5-N6-C7 45°; C5-N6-C7-C8 66°; N6-C7-C8-C9 -92°; C5-C14-P15-C16 128° | 3.17 |
| 4 | C1-C2-C3-N4 179°; N4-C5-N6-C7 24°; C5-N6-C7-C8 178°; N6-C7-C8-C9 73°; C5-C14-P15-C16 -163° | 3.98 |
| 5 | C1-C2-C3-N4 -176°; N4-C5-N6-C7 160°; C5-N6-C7-C8 -168°; N6-C7-C8-C9 -83°; C5-C14-P15-C16 136° | 4.78 |

CC(=O)Oc1cc(C(N)=O)ccn1

| conformer | shape | ΔE (kcal/mol) |
| --- | --- | --- |
| 1 | C1-C2-O4-C5 -179°; C2-O4-C5-C6 -53°; C6-C7-C8-N9 24°; C7-C8-N9-H18 20° | 0.00 |
| 2 | C1-C2-O4-C5 -175°; C2-O4-C5-C6 -96°; C6-C7-C8-N9 160°; C7-C8-N9-H18 -20° | 0.73 |
| 3 | C1-C2-O4-C5 175°; C2-O4-C5-C6 103°; C6-C7-C8-N9 162°; C7-C8-N9-H18 -173° | 0.98 |
| 4 | C1-C2-O4-C5 -24°; C2-O4-C5-C6 141°; C6-C7-C8-N9 22°; C7-C8-N9-H18 18° | 3.33 |

C/N=C(/Cc1ccco1)Oc1ccccc1

| conformer | shape | ΔE (kcal/mol) |
| --- | --- | --- |
| 1 | N2-C3-C4-C5 -114°; C3-C4-C5-C6 40°; N2-C3-O10-C11 -166°; C3-O10-C11-C12 75° | 0.00 |
| 2 | N2-C3-C4-C5 115°; C3-C4-C5-C6 -38°; N2-C3-O10-C11 162°; C3-O10-C11-C12 111° | 0.06 |
| 3 | N2-C3-C4-C5 113°; C3-C4-C5-C6 101°; N2-C3-O10-C11 -67°; C3-O10-C11-C12 161° | 0.15 |
| 4 | N2-C3-C4-C5 110°; C3-C4-C5-C6 -96°; N2-C3-O10-C11 -66°; C3-O10-C11-C12 162° | 0.45 |
| 5 | N2-C3-C4-C5 -111°; C3-C4-C5-C6 96°; N2-C3-O10-C11 69°; C3-O10-C11-C12 -165° | 0.46 |

C/N=C(\Cc1ccco1)Oc1ccccc1

| conformer | shape | ΔE (kcal/mol) |
| --- | --- | --- |
| 1 | N2-C3-C4-C5 -78°; C3-C4-C5-C6 4°; N2-C3-O10-C11 3°; C3-O10-C11-C12 93° | 0.00 |
| 2 | N2-C3-C4-C5 93°; C3-C4-C5-C6 109°; N2-C3-O10-C11 -9°; C3-O10-C11-C12 105° | 0.12 |
| 3 | N2-C3-C4-C5 101°; C3-C4-C5-C6 108°; N2-C3-O10-C11 -8°; C3-O10-C11-C12 109° | 0.32 |
| 4 | N2-C3-C4-C5 -66°; C3-C4-C5-C6 -58°; N2-C3-O10-C11 0°; C3-O10-C11-C12 83° | 1.04 |

N#CC[C@@H](Cl)OC(F)(F)F

| conformer | shape | ΔE (kcal/mol) |
| --- | --- | --- |
| 1 | C2-C3-C4-Cl5 175°; C3-C4-O6-C7 148°; C4-O6-C7-F8 179° | 0.00 |
| 2 | C2-C3-C4-Cl5 62°; C3-C4-O6-C7 147°; C4-O6-C7-F8 58° | 0.38 |
| 3 | C2-C3-C4-Cl5 -62°; C3-C4-O6-C7 146°; C4-O6-C7-F8 -63° | 1.09 |